# Deprotonation enthalpies, computed (gas phase, 298.15 K, ±2 kJ/mol)

## CS(=O)C1=CCCC1

ion formed,atom,deprotonation enthalpy (kJ/mol)
[CH2-]S(=O)C1=CCCC1,C,1560.7

## CSC1=CCCC1C#N

ion formed,atom,deprotonation enthalpy (kJ/mol)
CSC1=CCC[C-]1C#N,C,1492.4

## CSC1=CCCC1CO

ion formed,atom,deprotonation enthalpy (kJ/mol)
CSC1=CCCC1C[O-],O,1552.8